Tautomeric equilibria, calculated (gas phase, 298.15 K, ±0.03 eV)

tautomer A: tautomer B | ΔH (A to B) (eV) | ΔG (A to B) (eV) | B at equilibrium (%)
COC(=O)c1c[nH]c2cc(NC(C)=O)ccc12: COC(=O)C1C=Nc2cc(N=C(C)O)ccc21 | 1.167 | 1.179 | <1
COC(=O)c1c[nH]c2cc(NC(C)=O)ccc12: C=C(O)Nc1ccc2c(c1)N=CC2C(=O)OC | 1.793 | 1.814 | <1
COC(=O)c1c[nH]c2cc(NC(C)=O)ccc12: COC(=O)c1c[nH]c2cc(N=C(C)O)ccc12 | 0.484 | 0.498 | <1
COC(=O)c1c[nH]c2cc(NC(C)=O)ccc12: COC(O)=C1C=Nc2cc(N=C(C)O)ccc21 | 1.794 | 1.799 | <1